# Computed conformers of CNc1nnccc1[C@H](C[C@@]1(S)C[C@H]2CCCC[C@]2(OC)S1)SC (gas phase, atoms numbered as in the SMILES, hydrogens last, from a machine-learned potential, ±0.1 kcal/mol)

conformer: shape | ΔE (kcal/mol)
- 1: C1-N2-C3-N4 8°; C7-C8-C9-C10 20°; C8-C9-C10-C11 87°; C9-C10-C11-S12 -175°; C10-C11-S12-H34 -72°; C13 on C14 equatorial; O20 on C19 axial; S22 on C19 equatorial | 0.00
- 2: C1-N2-C3-N4 -9°; C7-C8-C9-C10 -111°; C8-C9-C10-C11 167°; C9-C10-C11-S12 -50°; C10-C11-S12-H34 -74°; C13 on C14 equatorial; O20 on C19 axial; S22 on C19 equatorial | 0.87
- 3: C1-N2-C3-N4 -10°; C7-C8-C9-C10 -121°; C8-C9-C10-C11 72°; C9-C10-C11-S12 -69°; C10-C11-S12-H34 -67°; C13 on C14 equatorial; O20 on C19 axial; S22 on C19 equatorial | 1.75
- 4: C1-N2-C3-N4 8°; C7-C8-C9-C10 21°; C8-C9-C10-C11 161°; C9-C10-C11-S12 75°; C10-C11-S12-H34 50°; C13 on C14 equatorial; O20 on C19 axial; S22 on C19 equatorial | 3.98
- 5: C1-N2-C3-N4 -11°; C7-C8-C9-C10 -114°; C8-C9-C10-C11 63°; C9-C10-C11-S12 54°; C10-C11-S12-H34 -172° | 4.56